# Reaction enthalpies from bond strengths, computed (gas phase, 298.15 K, bond dissociation enthalpies in kJ/mol, ±2 kJ/mol)

C=C(C)C(=S)Cc1ccc(N)cc1 + methane, C -> CCc1ccc(N)cc1 + C=C(C)C=S: ΔH 22.0 kJ/mol
  broken: C-C in C=C(C)C(=S)Cc1ccc(N)cc1 287.2, C-H in methane, C 438.0
  formed: C-C in CCc1ccc(N)cc1 319.3, C-H in C=C(C)C=S 383.9